Conformers, calculated (gas phase, atoms numbered as in the SMILES, hydrogens last, ±0.4 kJ/mol)

**O=c1cc(Cc2ccccc2)[nH]c(=O)[nH]1**

| conformer | shape | relative energy (kJ/mol) |
| --- | --- | --- |
| 1 | C3-C4-C5-C6 130°; C4-C5-C6-C7 111° | 0.00 |
| 2 | C3-C4-C5-C6 -133°; C4-C5-C6-C7 71° | 0.03 |
| 3 | C3-C4-C5-C6 1°; C4-C5-C6-C7 89° | 3.35 |

**O=c1cc(O)[nH]c(=O)[nH]1**

| conformer | shape | relative energy (kJ/mol) |
| --- | --- | --- |
| 1 | C3-C4-O5-H11 0° | 0.00 |
| 2 | C3-C4-O5-H11 -179° | 17.63 |

13
O=c1cc(O)[nH]c(=O)[nH]1 conformer 1, 0.00 kJ/mol
O -0.7839 2.6254 -0.2802
C -0.4881 1.4556 -0.1573
C 0.8558 0.9259 -0.0913
C 1.0302 -0.4040 0.0489
O 2.2014 -1.0531 0.1279
N -0.0209 -1.2706 0.1298
C -1.3450 -0.8704 0.0809
O -2.2610 -1.6545 0.1610
N -1.4970 0.4855 -0.0654
H 1.6844 1.6110 -0.1542
H 2.9189 -0.4171 0.0660
H 0.1516 -2.2555 0.2387
H -2.4464 0.8217 -0.1047

13
O=c1cc(O)[nH]c(=O)[nH]1 conformer 2, 17.63 kJ/mol
O -0.8423 1.1719 -2.4463
C -0.4837 0.6585 -1.4081
C -0.2545 1.3432 -0.1572
C 0.1468 0.6395 0.9180
O 0.3689 1.2395 2.0981
N 0.3459 -0.7180 0.8591
C 0.1517 -1.4716 -0.2909
O 0.3342 -2.6668 -0.3075
N -0.2558 -0.7286 -1.3640
H -0.4051 2.4063 -0.1013
H 0.6638 0.6121 2.7617
H 0.6401 -1.2504 1.6598
H -0.4100 -1.2356 -2.2215

**CC(=O)Oc1cc[nH]c(=O)c1**

| conformer | shape | relative energy (kJ/mol) |
| --- | --- | --- |
| 1 | C1-C2-O4-C5 -178°; C2-O4-C5-C6 -141° | 0.00 |
| 2 | C1-C2-O4-C5 1°; C2-O4-C5-C6 95° | 16.11 |

18
CC(=O)Oc1cc[nH]c(=O)c1 conformer 1, 0.00 kJ/mol
C 3.2634 -1.1156 0.0921
C 1.8182 -1.0070 0.4668
O 1.2587 -1.6243 1.3231
O 1.2044 -0.0919 -0.3514
C -0.1308 0.2192 -0.1860
C -0.8338 0.4023 -1.4114
C -2.1341 0.7688 -1.3389
N -2.7355 0.9549 -0.1325
C -2.1079 0.8081 1.1053
O -2.7288 1.0173 2.1345
C -0.7185 0.4080 1.0220
H 3.7205 -0.1292 0.0854
H 3.7661 -1.7648 0.7992
H 3.3445 -1.5262 -0.9124
H -0.3390 0.2529 -2.3558
H -2.7489 0.9289 -2.2103
H -3.7028 1.2303 -0.0819
H -0.1958 0.2682 1.9522

18
CC(=O)Oc1cc[nH]c(=O)c1 conformer 2, 16.11 kJ/mol
C -1.3326 2.0041 -0.0771
C -2.3171 0.8886 0.1263
O -3.4964 1.0264 0.2411
O -1.8082 -0.3894 0.1775
C -0.4517 -0.6104 0.0737
C 0.2861 -0.7277 1.2859
C 1.6082 -1.0051 1.1843
N 2.1945 -1.1608 -0.0335
C 1.5371 -1.0628 -1.2629
O 2.1543 -1.2124 -2.3031
C 0.1227 -0.7761 -1.1435
H -0.8896 1.9359 -1.0689
H -0.5229 1.9492 0.6482
H -1.8653 2.9423 0.0236
H -0.1981 -0.6131 2.2412
H 2.2534 -1.1175 2.0414
H 3.1784 -1.3667 -0.1007
H -0.4527 -0.7046 -2.0535

**CC(=O)c1cc[nH]c(=O)c1**

| conformer | shape | relative energy (kJ/mol) |
| --- | --- | --- |
| 1 | C1-C2-C4-C5 -179° | 0.00 |
| 2 | C1-C2-C4-C5 0° | 8.00 |

17
CC(=O)c1cc[nH]c(=O)c1 conformer 1, 0.00 kJ/mol
C -0.2619 1.8580 -1.9666
C -1.0758 0.9078 -1.1301
O -2.2794 0.8230 -1.2529
C -0.3725 0.0481 -0.1184
C -1.1665 -0.8555 0.6529
C -0.5436 -1.6338 1.5662
N 0.8086 -1.5537 1.7460
C 1.6588 -0.7040 1.0483
O 2.8578 -0.6917 1.2758
C 0.9749 0.1214 0.0675
H 0.4937 1.3169 -2.5352
H 0.2559 2.5761 -1.3312
H -0.9271 2.3821 -2.6443
H -2.2309 -0.9049 0.4986
H -1.0606 -2.3456 2.1906
H 1.2643 -2.1355 2.4308
H 1.6041 0.7913 -0.4980

17
CC(=O)c1cc[nH]c(=O)c1 conformer 2, 8.00 kJ/mol
C 1.6237 1.6055 -1.4666
C 0.9814 0.2448 -1.5055
O 1.1475 -0.5078 -2.4395
C 0.1148 -0.1653 -0.3418
C -0.0927 0.7038 0.7755
C -0.8830 0.2702 1.7867
N -1.4629 -0.9612 1.7357
C -1.3190 -1.8749 0.6917
O -1.8787 -2.9572 0.7373
C -0.4702 -1.3943 -0.3816
H 2.2179 1.7401 -2.3639
H 0.8610 2.3825 -1.4087
H 2.2578 1.7025 -0.5853
H 0.3578 1.6801 0.8321
H -1.0934 0.8577 2.6667
H -2.0486 -1.2775 2.4923
H -0.3132 -2.0489 -1.2251

**CP(C)c1cc[nH]c(=O)c1**

| conformer | shape | relative energy (kJ/mol) |
| --- | --- | --- |
| 1 | C1-P2-C4-C5 168° | 0.00 |
| 2 | C1-P2-C4-C5 51° | 4.10 |
| 3 | C1-P2-C4-C5 -130° | 7.21 |

**NCc1cc[nH]c(=O)c1**

| conformer | shape | relative energy (kJ/mol) |
| --- | --- | --- |
| 1 | H10-N1-C2-C3 60°; N1-C2-C3-C4 -180° | 0.00 |
| 2 | H10-N1-C2-C3 -173°; N1-C2-C3-C4 50° | 0.23 |
| 3 | H10-N1-C2-C3 -174°; N1-C2-C3-C4 -173° | 2.01 |

17
NCc1cc[nH]c(=O)c1 conformer 1, 0.00 kJ/mol
N -2.1956 1.1241 1.3515
C -1.8326 -0.0186 0.5404
C -0.4060 -0.1240 0.0478
C -0.0687 -1.2570 -0.7608
C 1.1979 -1.3787 -1.2198
N 2.1381 -0.4396 -0.9154
C 1.9079 0.6909 -0.1347
O 2.8140 1.4785 0.0903
C 0.5441 0.8023 0.3422
H -2.0519 1.9877 0.8462
H -1.6310 1.1693 2.1886
H -2.4893 -0.0424 -0.3318
H -2.0584 -0.9257 1.1050
H -0.8081 -2.0044 -1.0049
H 1.5299 -2.2006 -1.8348
H 3.0812 -0.5323 -1.2564
H 0.3285 1.6702 0.9466

17
NCc1cc[nH]c(=O)c1 conformer 2, 0.23 kJ/mol
N -0.9771 0.2032 2.4373
C 0.3380 0.0257 1.8261
C 0.2239 -0.0002 0.3263
C -0.5066 1.0398 -0.3300
C -0.5772 1.0243 -1.6809
N 0.0314 0.0357 -2.3989
C 0.7554 -1.0185 -1.8497
O 1.2638 -1.8625 -2.5729
C 0.8184 -0.9837 -0.4024
H -0.8841 0.3284 3.4355
H -1.5420 -0.6237 2.2936
H 0.8692 -0.8726 2.1546
H 0.9486 0.8854 2.1094
H -1.0016 1.8057 0.2435
H -1.1024 1.7706 -2.2565
H -0.0257 0.0279 -3.4045
H 1.3680 -1.7855 0.0694

17
NCc1cc[nH]c(=O)c1 conformer 3, 2.01 kJ/mol
N 2.5603 -0.7915 0.0476
C 1.5694 -0.3382 -0.9138
C 0.2519 0.0058 -0.2719
C -0.8428 0.3261 -1.1378
C -2.0379 0.6408 -0.5880
N -2.1970 0.6441 0.7658
C -1.1946 0.3409 1.6854
O -1.4350 0.3638 2.8828
C 0.0803 0.0177 1.0768
H 3.4557 -0.9112 -0.4036
H 2.2978 -1.6910 0.4292
H 1.3657 -1.0576 -1.7169
H 1.9534 0.5623 -1.3979
H -0.7248 0.3190 -2.2103
H -2.9096 0.8969 -1.1700
H -3.0887 0.8726 1.1744
H 0.8960 -0.2005 1.7480